**Reaction thermochemistry (computed, isolated molecules, 298.15 K, ±2 to 6 kJ/mol)**

reaction: type; ΔH (kJ/mol)
O=C=NCC(F)F + methane (C) → CCN=C=O + FCF: exchange of groups with methane; 27.8
CCc1nsnc1C#N + water (O) → CCc1nsnc1C(N)=O: addition of water to the C≡N bond; -98.8
CC(c1cnc2nnccc2n1)N(c1ccon1)c1nccnn1 + nitric acid (O[N+](=O)[O-]) → CC(c1nc2ccnnc2nc1[N+](=O)[O-])N(c1ccon1)c1nccnn1 + water (O): nitration of the aromatic ring with nitric acid; -104.5